Calculated positions (Å), relaxed molecules. Atoms in the order of the SMILES, hydrogens last

**CN(C)c1ccc(OS(=O)(=O)O)cc1**

Double bonds: S9=O10, S9=O11
Aromatic bonds: C4:C5, C4:C14, C5:C6, C6:C7, C7:C13, C13:C14

25
CN(C)c1ccc(OS(=O)(=O)O)cc1
C 1.573 1.816 -2.256
N 0.566 1.910 -1.219
C -0.398 2.981 -1.360
C 0.147 0.734 -0.618
C 0.904 -0.446 -0.725
C 0.503 -1.612 -0.088
C -0.664 -1.618 0.652
O -1.086 -2.831 1.229
S -0.816 -3.035 2.769
O -1.236 -4.348 3.045
O -1.283 -1.907 3.491
O 0.761 -3.024 2.831
C -1.446 -0.483 0.763
C -1.045 0.684 0.129
H 1.261 1.173 -3.088
H 1.768 2.812 -2.641
H 2.508 1.430 -1.853
H 0.084 3.819 -1.852
H -0.736 3.324 -0.383
H -1.276 2.686 -1.946
H 1.811 -0.465 -1.308
H 1.085 -2.518 -0.178
H 1.047 -2.129 3.047
H -2.358 -0.512 1.340
H -1.672 1.556 0.221

**O=CC[C@H](CS)B(O)O**

Double bond: O1=C2

18
O=CC[C@H](CS)B(O)O
O 1.908 1.839 -0.864
C 1.149 2.009 0.059
C 0.301 0.929 0.676
C 0.352 -0.420 -0.044
C -0.241 -0.348 -1.458
S -2.013 0.064 -1.578
B -0.276 -1.541 0.903
O 0.508 -2.263 1.757
O -1.602 -1.809 0.967
H 1.052 3.007 0.523
H 0.642 0.837 1.715
H -0.723 1.307 0.757
H 1.412 -0.652 -0.199
H 0.311 0.355 -2.075
H -0.177 -1.324 -1.939
H -1.927 1.347 -1.213
H 1.440 -2.074 1.662
H -2.109 -1.264 0.353

**FC(F)(F)/C=C/C1CC1**

Double bond: C5=C6

16
FC(F)(F)/C=C/C1CC1
F 1.434 -1.329 -2.520
C 1.209 -0.026 -2.335
F 0.645 0.442 -3.459
F 2.407 0.572 -2.235
C 0.361 0.260 -1.146
C -0.112 -0.699 -0.354
C -0.921 -0.478 0.861
C -1.050 0.873 1.496
C -0.213 -0.178 2.163
H 0.156 1.309 -0.987
H 0.124 -1.729 -0.592
H -1.777 -1.133 0.950
H -2.001 1.121 1.942
H -0.534 1.705 1.041
H 0.860 -0.062 2.115
H -0.588 -0.645 3.061